Calculated geometry (gas phase, Å, at the energy minimum)

26
C8H10BNO4S2
C -0.257 -1.129 1.845
H -2.909 1.017 -1.117
S 0.055 0.323 2.900
C -1.077 1.695 -0.190
C 0.215 0.057 -2.042
H 0.519 3.111 1.330
O -3.175 -0.524 -2.914
O 2.215 -1.862 1.459
C 0.314 1.607 -0.187
O 0.570 -3.495 1.789
H 2.013 2.770 0.440
H 2.361 -0.908 1.453
C 0.951 0.787 -1.122
H -1.574 2.325 0.535
H 0.687 -0.583 -2.770
H 2.030 0.709 -1.120
B 0.918 -2.183 1.703
H 1.327 -4.071 1.652
C -1.832 0.969 -1.103
S 1.729 1.212 2.165
N -1.959 -0.617 -2.975
C 1.106 2.328 0.855
C -1.169 0.159 -2.009
H -1.111 -1.603 2.333
H -0.599 -0.787 0.867
O -1.349 -1.307 -3.778

Structure: O=[N+]([O-])c1ccc(CSSCB(O)O)cc1